## Conformers, calculated (isolated molecules, atoms numbered as in the SMILES, hydrogens last, from a machine-learned potential, ±0.004 eV)

### CC(=O)ON(C(=O)O)C(F)F

conformer: shape | ΔE (eV)
- 1: C1-C2-O4-N5 178°; C2-O4-N5-C6 98°; O4-N5-C6-O7 166°; N5-C6-O8-H15 -177°; O4-N5-C9-F10 -57° | 0.000
- 2: C1-C2-O4-N5 -178°; C2-O4-N5-C6 92°; O4-N5-C6-O7 -14°; N5-C6-O8-H15 176°; O4-N5-C9-F10 -59° | 0.024
- 3: C1-C2-O4-N5 1°; C2-O4-N5-C6 -107°; O4-N5-C6-O7 -160°; N5-C6-O8-H15 178°; O4-N5-C9-F10 -65° | 0.132
- 4: C1-C2-O4-N5 175°; C2-O4-N5-C6 121°; O4-N5-C6-O7 166°; N5-C6-O8-H15 10°; O4-N5-C9-F10 61° | 0.137

16
CC(=O)ON(C(=O)O)C(F)F conformer 1, 0.000 eV
C 0.3532 2.6394 0.2315
C 0.3906 1.2983 -0.4259
O 0.8527 1.0038 -1.4801
O -0.2145 0.3792 0.4289
N -0.2643 -0.8925 -0.1219
C 0.7053 -1.8031 0.2417
O 0.6139 -2.9830 0.0261
O 1.7516 -1.1944 0.8070
C -1.5792 -1.3254 -0.4236
F -2.3710 -1.2946 0.6724
F -2.1258 -0.4786 -1.3117
H 0.7905 3.3704 -0.4382
H 0.9118 2.6018 1.1642
H -0.6746 2.9054 0.4662
H 2.3941 -1.8919 0.9804
H -1.5344 -2.3347 -0.8169

16
CC(=O)ON(C(=O)O)C(F)F conformer 2, 0.024 eV
C 1.7129 -1.6692 1.4300
C 0.8040 -0.5093 1.1853
O 0.5553 0.4027 1.9050
O 0.2676 -0.6425 -0.0938
N -0.5612 0.4165 -0.4187
C 0.0762 1.4544 -1.0710
O 1.2636 1.5839 -1.1353
O -0.8317 2.3129 -1.5726
C -1.9038 0.0229 -0.6429
F -1.9946 -0.8886 -1.6391
F -2.3743 -0.5743 0.4637
H 2.5672 -1.5950 0.7602
H 1.1955 -2.6005 1.2142
H 2.0450 -1.6452 2.4610
H -0.3232 3.0378 -1.9529
H -2.4986 0.8935 -0.8931

16
CC(=O)ON(C(=O)O)C(F)F conformer 3, 0.132 eV
C -1.4150 -0.9095 1.1267
C 0.0389 -1.0691 1.4433
O 0.5103 -1.7485 2.2978
O 0.9530 -0.3631 0.6588
N 0.3738 0.4376 -0.3257
C 0.4886 -0.0123 -1.6364
O 0.3694 0.7093 -2.5903
O 0.6569 -1.3350 -1.6756
C 0.5867 1.8267 -0.0816
F -0.0493 2.1594 1.0568
F 1.8905 2.1024 0.1032
H -1.9681 -1.5208 1.8303
H -1.6202 -1.2354 0.1095
H -1.7140 0.1318 1.2146
H 0.6959 -1.5690 -2.6104
H 0.2026 2.3955 -0.9210

16
CC(=O)ON(C(=O)O)C(F)F conformer 4, 0.137 eV
C 1.9701 1.4278 -0.9224
C 0.6519 0.7322 -1.0275
O -0.1077 0.7135 -1.9363
O 0.4241 0.0477 0.1811
N -0.8473 -0.5441 0.2201
C -0.8502 -1.9427 0.3881
O -1.8495 -2.5288 0.6803
O 0.3161 -2.5326 0.1403
C -1.7451 0.2067 1.0351
F -1.8759 1.4349 0.5118
F -1.2567 0.3704 2.2859
H 2.1599 1.9583 -1.8479
H 2.7609 0.7035 -0.7375
H 1.9497 2.1207 -0.0844
H 0.9953 -1.8555 0.0376
H -2.6957 -0.3120 1.0756

### CC(=O)ON(C(=O)O)P(C)C

- 1: C1-C2-O4-N5 179°; C2-O4-N5-C6 85°; O4-N5-C6-O7 -180°; N5-C6-O8-H15 180°; O4-N5-P9-C10 -134° | 0.000
- 2: C1-C2-O4-N5 -172°; C2-O4-N5-C6 76°; O4-N5-C6-O7 -1°; N5-C6-O8-H15 179°; O4-N5-P9-C10 -50° | 0.011
- 3: C1-C2-O4-N5 -175°; C2-O4-N5-C6 81°; O4-N5-C6-O7 0°; N5-C6-O8-H15 -180°; O4-N5-P9-C10 -134° | 0.037
- 4: C1-C2-O4-N5 -177°; C2-O4-N5-C6 82°; O4-N5-C6-O7 0°; N5-C6-O8-H15 -180°; O4-N5-P9-C10 -134° | 0.040
- 5: C1-C2-O4-N5 177°; C2-O4-N5-C6 -81°; O4-N5-C6-O7 -178°; N5-C6-O8-H15 178°; O4-N5-P9-C10 51° | 0.053

### CC(=O)ON(C(=O)O)c1ccc(C(F)(F)F)cc1

- 1: C1-C2-O4-N5 178°; C2-O4-N5-C6 -82°; O4-N5-C6-O7 -180°; N5-C6-O8-H22 180°; O4-N5-C9-C10 13° | 0.000
- 2: C1-C2-O4-N5 179°; C2-O4-N5-C6 -80°; O4-N5-C6-O7 179°; N5-C6-O8-H22 180°; O4-N5-C9-C10 -173° | 0.002
- 3: C1-C2-O4-N5 180°; C2-O4-N5-C6 81°; O4-N5-C6-O7 -179°; N5-C6-O8-H22 -180°; O4-N5-C9-C10 -15° | 0.002
- 4: C1-C2-O4-N5 175°; C2-O4-N5-C6 -74°; O4-N5-C6-O7 -5°; N5-C6-O8-H22 177°; O4-N5-C9-C10 60° | 0.041
- 5: C1-C2-O4-N5 175°; C2-O4-N5-C6 -75°; O4-N5-C6-O7 -5°; N5-C6-O8-H22 177°; O4-N5-C9-C10 57° | 0.042